Calculated positions (pm), relaxed molecules. Atoms in the order of the SMILES, hydrogens last

## Cc1ccc(CC(=N)OC[C@H]2CO2)cc1

Angles: C1–C2–C3 121°, C1–C2–C15 121°, C3–C2–C15 118°, C2–C3–C4 121°, C3–C4–C5 121°, C4–C5–C6 121°, C4–C5–C14 118°, C6–C5–C14 121°, C5–C6–C7 114°, C6–C7–N8 129°, C6–C7–O9 110°, N8–C7–O9 121°, C7–O9–C10 115°, O9–C10–C11 107°, C10–C11–C12 120°, C10–C11–O13 116°, C12–C11–O13 59°, C11–C12–O13 59°, C11–O13–C12 61°, C5–C14–C15 121°, C2–C15–C14 121°

30
Cc1ccc(CC(=N)OC[C@H]2CO2)cc1
C 371.0 -176.1 -354.7
C 276.3 -102.2 -264.3
C 151.8 -59.3 -309.8
C 66.1 12.1 -226.8
C 102.5 42.5 -95.8
C 8.8 116.8 -5.1
C -90.9 27.8 65.2
N -106.5 -97.5 56.2
O -168.7 102.4 146.1
C -265.7 29.9 221.8
C -338.6 128.9 306.1
C -394.7 88.4 434.5
O -275.4 166.6 428.3
C 226.6 -1.1 -49.8
C 312.2 -72.3 -132.9
H 318.3 -220.2 -439.1
H 446.9 -108.6 -394.5
H 422.5 -255.6 -301.0
H 121.6 -81.6 -411.3
H -30.2 44.5 -264.3
H -47.8 191.8 -60.7
H 64.3 170.7 71.8
H -38.6 -135.7 -9.1
H -333.8 -21.7 153.9
H -216.1 -44.5 283.9
H -384.7 211.5 253.0
H -481.6 140.0 473.4
H -380.6 -13.5 468.5
H 256.4 21.0 51.8
H 408.2 -104.9 -95.3

## C#CC/C=C\N[C@H](C=C)SC

Angles: C1–C2–C3 178°, C2–C3–C4 114°, C3–C4–C5 123°, C4–C5–N6 125°, C5–N6–C7 118°, N6–C7–C8 116°, N6–C7–S10 110°, C8–C7–S10 107°, C7–C8–C9 124°, C7–S10–C11 99°

24
C#CC/C=C\N[C@H](C=C)SC
C -217.4 -68.5 -232.4
C -212.6 -129.9 -128.7
C -201.9 -202.0 -1.4
C -176.0 -112.0 116.8
C -70.4 -30.1 125.5
N 29.3 -16.9 30.1
C 114.8 99.2 36.2
C 53.0 228.7 -8.9
C -69.7 239.6 -59.6
S 263.9 73.5 -64.0
C 338.3 -60.2 30.8
H -223.2 -14.9 -323.8
H -121.5 -275.5 -11.1
H -293.6 -258.5 14.4
H -244.7 -115.8 199.9
H -55.6 29.8 214.3
H 2.6 -41.6 -64.4
H 147.9 110.1 140.0
H 116.0 316.3 1.7
H -134.4 153.7 -70.8
H -108.1 335.7 -90.3
H 367.2 -25.7 129.9
H 268.9 -143.4 38.9
H 427.2 -92.0 -23.2

## COCc1ccnc(C)n1

Angles: C1–O2–C3 111°, O2–C3–C4 110°, C3–C4–C5 123°, C3–C4–N10 115°, C5–C4–N10 122°, C4–C5–C6 116°, C5–C6–N7 123°, C6–N7–C8 116°, N7–C8–C9 117°, N7–C8–N10 126°, C9–C8–N10 117°, C4–N10–C8 117°

20
COCc1ccnc(C)n1
C -222.6 284.8 73.0
O -157.7 161.3 93.4
C -70.5 131.5 -12.4
C -4.7 -1.2 10.6
C -30.1 -79.6 122.1
C 38.9 -199.5 129.4
N 125.1 -239.5 35.9
C 142.1 -156.8 -67.8
C 235.9 -200.4 -175.9
N 80.9 -39.1 -84.5
H -281.7 283.3 -19.0
H -150.3 366.8 66.8
H -288.4 301.2 157.7
H 7.6 208.0 -22.1
H -124.3 127.8 -107.9
H -99.3 -47.7 198.3
H 25.3 -266.3 213.5
H 307.2 -272.4 -137.0
H 179.3 -247.9 -256.0
H 287.2 -114.3 -218.0